Relaxed molecules, computed positions (bohr). Atoms in the order of the SMILES, hydrogens last

C1: at (2.328, -3.484, -4.114)
C2: at (1.720, -1.519, -2.164)
O3: at (0.358, 0.272, -2.630)
C4: at (2.837, -1.877, 0.442)
C5: at (2.326, 0.368, 2.162)
C6: at (-0.472, 0.769, 2.423)
O7: at (-1.964, -0.906, 2.832)
O8: at (-1.148, 3.217, 2.149)
P9: at (-4.021, 3.997, 1.299)
O10: at (-4.283, 6.708, 1.251)
O11: at (-4.337, 2.488, -1.236)
O12: at (-5.826, 2.609, 3.179)
H13: at (1.693, -5.327, -3.448)
H14: at (1.409, -3.027, -5.888)
H15: at (4.366, -3.602, -4.382)
H16: at (4.861, -2.226, 0.266)
H17: at (2.011, -3.596, 1.233)
H18: at (3.189, 2.082, 1.435)
H19: at (3.090, -0.003, 4.040)
H20: at (-2.786, 2.215, -2.162)
H21: at (-5.354, 0.841, 3.306)

Bonds of each atom but hydrogen, with their lengths:
C1: C2 2.834, H13 2.060, H14 2.050, H15 2.059
C2: C1 2.834, O3 2.298, C4 2.858
O3: C2 2.298
C4: C2 2.858, C5 2.874, H16 2.061, H17 2.065
C5: C4 2.874, C6 2.839, H18 2.052, H19 2.061
C6: C5 2.839, O7 2.280, O8 2.554
O7: C6 2.280
O8: C6 2.554, P9 3.096
P9: O8 3.096, O10 2.724, O11 2.967, O12 2.953
O10: P9 2.724
O11: P9 2.967, H20 1.827
O12: P9 2.953, H21 1.834

Double bonds: C2=O3, C6=O7, P9=O10

SMILES: CC(=O)CCC(=O)OP(=O)(O)O


C1: at (3.150, 0.604, 1.987)
C2: at (2.278, -1.618, 0.382)
C3: at (3.940, -3.929, 0.815)
C4: at (-0.437, -2.326, 0.964)
O5: at (-2.144, -0.264, 0.419)
C6: at (-2.959, -0.127, -1.955)
O7: at (-2.503, -1.606, -3.617)
C8: at (-4.679, 2.121, -2.389)
O9: at (-4.611, 3.983, -0.449)
N10: at (-2.254, 5.212, -0.315)
O11: at (-0.714, 4.684, -1.910)
O12: at (-2.113, 6.655, 1.415)
H13: at (1.982, 2.269, 1.681)
H14: at (3.071, 0.120, 3.990)
H15: at (5.096, 1.105, 1.530)
H16: at (2.370, -1.096, -1.614)
H17: at (5.910, -3.480, 0.422)
H18: at (3.387, -5.501, -0.395)
H19: at (3.821, -4.552, 2.777)
H20: at (-0.686, -2.682, 2.974)
H21: at (-1.028, -3.970, -0.118)
H22: at (-4.246, 2.923, -4.227)
H23: at (-6.632, 1.477, -2.358)

Bonds of each atom but hydrogen, with their lengths:
C1: C2 2.876, H13 2.057, H14 2.062, H15 2.061
C2: C1 2.876, C3 2.879, C4 2.866, H16 2.065
C3: C2 2.879, H17 2.058, H18 2.059, H19 2.062
C4: C2 2.866, O5 2.732, H20 2.056, H21 2.055
O5: C4 2.732, C6 2.514
C6: O5 2.514, O7 2.271, C8 2.864
O7: C6 2.271
C8: C6 2.864, O9 2.690, H22 2.052, H23 2.057
O9: C8 2.690, N10 2.662
N10: O9 2.662, O11 2.279, O12 2.257
O11: N10 2.279
O12: N10 2.257

Double bonds: C6=O7, N10=O11

SMILES: CC(C)COC(=O)CO[N+](=O)[O-]